Computed bond dissociation enthalpies (isolated molecules, 298.15 K, some bonds left out, from a machine-learned potential, ±2 kJ/mol)

ON=CC1CCC(O)(O)N1

bond: radicals formed; bond dissociation enthalpy (kJ/mol)
C-H: ON=[C]C1CCC(O)(O)N1 + [H]; 440.1
O-H: [O]C1(O)CCC(C=NO)N1 + [H]; 435.8
C-O: ON=CC1CC[C](O)N1 + [OH]; 425.1
C-H: ON=CC1C[CH]C(O)(O)N1 + [H]; 420.3
N-H: ON=CC1CCC(O)(O)[N]1 + [H]; 418.8
C-H: ON=CC1[CH]CC(O)(O)N1 + [H]; 418.5
C-C: [CH]=NO + OC1(O)CC[CH]N1; 382.3
O-H: [O]N=CC1CCC(O)(O)N1 + [H]; 356.1
C-H: ON=C[C]1CCC(O)(O)N1 + [H]; 320.2
N-O: [OH] + [N]=CC1CCC(O)(O)N1; 259.3

C=CC1C(F)N1C=NO

C-F: C=CC1[CH]N1C=NO + [F]; 497.7
C-H: [CH]=CC1C(F)N1C=NO + [H]; 471.8
C-H: C=[C]C1C(F)N1C=NO + [H]; 458.4
C-H: C=CC1[C](F)N1C=NO + [H]; 452.4
C-H: C=CC1C(F)N1[C]=NO + [H]; 451.8
C-C: [CH]=C + ON=CN1[CH]C1F; 450.8
C-H: C=C[C]1C(F)N1C=NO + [H]; 399.6
C-N: C=CC1[N]C1F + [CH]=NO; 391.7
O-H: C=CC1C(F)N1C=N[O] + [H]; 363.8
N-O: C=CC1C(F)N1C=[N] + [OH]; 268.7

C=CC=CC=Cc1ccc(F)cc1

C-F: C=CC=CC=Cc1cc[c]cc1 + [F]; 529.7
C-C: [CH]=CC=C + [CH]=Cc1ccc(F)cc1; 498.0
C-C: [CH]=CC=CC=C + Fc1cc[c]cc1; 497.9
C-C: [CH]=C + [CH]=CC=Cc1ccc(F)cc1; 493.1
C-H: C=CC=CC=Cc1c[c]c(F)cc1 + [H]; 481.0
C-H: C=CC=CC=Cc1[c]cc(F)cc1 + [H]; 469.7
C-H: [CH]=CC=CC=Cc1ccc(F)cc1 + [H]; 468.0
C-H: C=CC=CC=[C]c1ccc(F)cc1 + [H]; 442.9
C-H: C=C[C]=CC=Cc1ccc(F)cc1 + [H]; 435.1
C-H: C=CC=[C]C=Cc1ccc(F)cc1 + [H]; 416.6
C-H: C=CC=C[C]=Cc1ccc(F)cc1 + [H]; 406.6
C-H: C=[C]C=CC=Cc1ccc(F)cc1 + [H]; 392.5

COC(=O)C1CCC(C#N)C(C(=O)O)C1

C-C: COC(=O)C1CC[CH]C(C(=O)O)C1 + [C]#N; 500.6
O-H: COC(=O)C1CCC(C#N)C(C([O])=O)C1 + [H]; 460.6
C-O: COC(=O)C1CCC(C#N)C([C]=O)C1 + [OH]; 458.2
C-H: COC(=O)C1[CH]C(C(=O)O)C(C#N)CC1 + [H]; 422.4
C-O: C[O] + N#CC1CCC([C]=O)CC1C(=O)O; 420.8
C-H: COC(=O)C1C[CH]C(C#N)C(C(=O)O)C1 + [H]; 420.3
C-H: COC(=O)C1[CH]CC(C#N)C(C(=O)O)C1 + [H]; 416.9
C-C: CO[C]=O + N#CC1CC[CH]CC1C(=O)O; 387.4
C-H: COC(=O)C1CC[C](C#N)C(C(=O)O)C1 + [H]; 386.6
C-H: COC(=O)C1CCC(C#N)[C](C(=O)O)C1 + [H]; 384.4
C-H: COC(=O)[C]1CCC(C#N)C(C(=O)O)C1 + [H]; 384.0
C-C: COC(=O)C1C[CH]C(C#N)CC1 + O=[C]O; 382.3
C-O: [CH3] + N#CC1CCC(C([O])=O)CC1C(=O)O; 367.1

C=Cc1ccc(Br)cc1

C-C: [CH]=C + Brc1cc[c]cc1; 487.2
C-H: C=Cc1c[c]c(Br)cc1 + [H]; 476.7
C-H: C=Cc1[c]cc(Br)cc1 + [H]; 469.7
C-H: [CH]=Cc1ccc(Br)cc1 + [H]; 464.3
C-H: C=[C]c1ccc(Br)cc1 + [H]; 431.5
C-Br: C=Cc1cc[c]cc1 + [Br]; 344.9

C=NC(=O)CC(N)=O

N-H: C=NC(=O)CC([NH])=O + [H]; 478.5
C-N: C=NC(=O)C[C]=O + [NH2]; 422.2
C-H: [CH]=NC(=O)CC(N)=O + [H]; 412.3
C-H: C=NC(=O)[CH]C(N)=O + [H]; 383.9
C-C: [CH2]C(=O)N=C + N[C]=O; 345.4
C-N: C=[N] + NC(=O)C[C]=O; 313.9
C-C: C=N[C]=O + [CH2]C(N)=O; 282.5